## Conformers (calculated, gas phase, atoms numbered as in the SMILES, hydrogens last, ±0.004 eV)

### O=S(=O)([C@@H]1CS[C@H]2CCN[C@H]21)[C@H]1C[C@H]2C[C@@H]2CCS1

conformer,shape,energy above the lowest (eV)
1,O1-S2-C4-C5 178°; O1-S2-C12-C13 -67°,0.000
2,O1-S2-C4-C5 55°; O1-S2-C12-C13 62°,0.058
3,O1-S2-C4-C5 63°; O1-S2-C12-C13 -104°,0.074

### O=S(=O)([C@@H]1C[C@@H]2C[C@@H]2CCS1)[C@@H]1CS[C@@H]2CCN[C@@H]12

conformer,shape,energy above the lowest (eV)
1,O1-S2-C4-C5 70°; O1-S2-C12-C13 -68°,0.000
2,O1-S2-C4-C5 -62°; O1-S2-C12-C13 154°,0.057
3,O1-S2-C4-C5 82°; O1-S2-C12-C13 -47°,0.116
4,O1-S2-C4-C5 61°; O1-S2-C12-C13 -179°,0.165

### O=S(=O)([C@@H]1CC[C@@H]1O)[C@H]1C[C@@H]2COCN[C@@H]2CO1

conformer,shape,energy above the lowest (eV)
1,O1-S2-C4-C5 65°; C6-C7-O8-H25 -49°; O1-S2-C9-C10 -163°; S2 on C9 axial; C12 on C11 equatorial; N15 on C16 axial; C10 on C11 axial; C17 on C16 equatorial; hydrogen bond O8-H···O1 2.13 Å,0.000
2,O1-S2-C4-C5 -68°; C6-C7-O8-H25 -154°; O1-S2-C9-C10 -69°; S2 on C9 axial; C12 on C11 equatorial; N15 on C16 axial; C10 on C11 axial; C17 on C16 equatorial; hydrogen bond O8-H···O3 2.29 Å,0.024
3,O1-S2-C4-C5 -89°; C6-C7-O8-H25 -168°; O1-S2-C9-C10 47°; S2 on C9 axial; C12 on C11 equatorial; N15 on C16 axial; C10 on C11 axial; C17 on C16 equatorial; hydrogen bond O8-H···O18 1.94 Å,0.080
4,O1-S2-C4-C5 -62°; C6-C7-O8-H25 -72°; O1-S2-C9-C10 -153°; S2 on C9 axial; C12 on C11 equatorial; N15 on C16 axial; C10 on C11 axial; C17 on C16 equatorial; hydrogen bond O8-H···O3 1.93 Å,0.212
5,O1-S2-C4-C5 164°; C6-C7-O8-H25 78°; O1-S2-C9-C10 -68°; S2 on C9 axial; C12 on C11 equatorial; N15 on C16 axial; C10 on C11 axial; C17 on C16 equatorial,0.223

### O=S(=O)([C@@H]1C[C@@H]2SCCC[C@@H]21)[C@@H]1NCCCN1C(F)(F)F

conformer,shape,energy above the lowest (eV)
1,O1-S2-C4-C5 162°; O1-S2-C12-N13 -59°; C16-N17-C18-F19 66°,0.000
2,O1-S2-C4-C5 61°; O1-S2-C12-N13 -53°; C16-N17-C18-F19 67°,0.119
3,O1-S2-C4-C5 32°; O1-S2-C12-N13 68°; C16-N17-C18-F19 -175°,0.135
4,O1-S2-C4-C5 -69°; O1-S2-C12-N13 78°; C16-N17-C18-F19 67°,0.160
5,O1-S2-C4-C5 160°; O1-S2-C12-N13 -146°; C16-N17-C18-F19 -176°,0.192

### O=S(=O)([C@@H]1C[C@@H]2SCCC[C@@H]21)[C@H]1NCCCN1C(F)(F)F

conformer,shape,energy above the lowest (eV)
1,O1-S2-C4-C5 35°; O1-S2-C12-N13 50°; C16-N17-C18-F19 54°,0.000
2,O1-S2-C4-C5 29°; O1-S2-C12-N13 -66°; C16-N17-C18-F19 172°,0.093
3,O1-S2-C4-C5 -76°; O1-S2-C12-N13 -62°; C16-N17-C18-F19 -70°,0.116
4,O1-S2-C4-C5 51°; O1-S2-C12-N13 175°; C16-N17-C18-F19 174°,0.173
5,O1-S2-C4-C5 158°; O1-S2-C12-N13 170°; C16-N17-C18-F19 176°,0.215

### O=S(=O)([C@@H]1C[C@@H]2SCCC[C@H]21)[C@@H]1NCCCN1C(F)(F)F

conformer,shape,energy above the lowest (eV)
1,O1-S2-C4-C5 164°; O1-S2-C12-N13 -66°; C16-N17-C18-F19 72°; C5 on C6 equatorial; C4 on C11 equatorial; S2 on C12 axial; C18 on N17 axial,0.000
2,O1-S2-C4-C5 74°; O1-S2-C12-N13 65°; C16-N17-C18-F19 -49°; C5 on C6 equatorial; C4 on C11 equatorial; S2 on C12 axial; C18 on N17 axial,0.019
3,O1-S2-C4-C5 164°; O1-S2-C12-N13 -65°; C16-N17-C18-F19 -169°,0.126
4,O1-S2-C4-C5 179°; O1-S2-C12-N13 64°; C16-N17-C18-F19 -170°,0.127
5,O1-S2-C4-C5 -66°; O1-S2-C12-N13 74°; C16-N17-C18-F19 -49°,0.131